**Bond dissociation enthalpy by substituent (calculated, isolated molecules, 298.15 K, ±0.02 eV)**

substituent: molecule | product | bond dissociation enthalpy (eV)
- isopropenyl: C=C(C)C(CC=O)(OC)OC | C=C(C)[C](CC=O)OC + C[O] | 3.342
- oxiranyl: COC(CC=O)(OC)C1CO1 | C[O] + CO[C](CC=O)C1CO1 | 3.737
- methylsulfinyl: COC(CC=O)(OC)S(C)=O | C[O] + CO[C](CC=O)S(C)=O | 3.744
- H: COC(CC=O)OC | C[O] + CO[CH]CC=O | 3.806
- amino: COC(N)(CC=O)OC | C[O] + CO[C](N)CC=O | 3.864
- allyl: C=CCC(CC=O)(OC)OC | C=CC[C](CC=O)OC + C[O] | 3.869

- acetamido: CSc1cccc2ccc(NC(C)=O)cc12 | CSc1cc[c]c2ccc(NC(C)=O)cc12 + [H] | 4.904
- ethyl: CCc1ccc2cccc(SC)c2c1 | CCc1ccc2[c]ccc(SC)c2c1 + [H] | 4.904
- tert-butyl: CSc1cccc2ccc(C(C)(C)C)cc12 | CSc1cc[c]c2ccc(C(C)(C)C)cc12 + [H] | 4.904
- methylthio: CSc1ccc2cccc(SC)c2c1 | CSc1ccc2[c]ccc(SC)c2c1 + [H] | 4.907
- vinyl: C=Cc1ccc2cccc(SC)c2c1 | C=Cc1ccc2[c]ccc(SC)c2c1 + [H] | 4.908
- mercapto: CSc1cccc2ccc(S)cc12 | CSc1cc[c]c2ccc(S)cc12 + [H] | 4.909
- ethynyl: C#Cc1ccc2cccc(SC)c2c1 | C#Cc1ccc2[c]ccc(SC)c2c1 + [H] | 4.913
- methylsulfonyl: CSc1cccc2ccc(S(C)(=O)=O)cc12 | CSc1cc[c]c2ccc(S(C)(=O)=O)cc12 + [H] | 4.922

- carbamoyl: COc1cccc(C(N)=O)c1 | COc1cc[c]c(C(N)=O)c1 + [H] | 4.849
- tert-butyl: COc1cccc(C(C)(C)C)c1 | COc1cc[c]c(C(C)(C)C)c1 + [H] | 4.869
- cyclopropyl: COc1cccc(C2CC2)c1 | COc1cc[c]c(C2CC2)c1 + [H] | 4.902
- methylthio: COc1cccc(SC)c1 | COc1cc[c]c(SC)c1 + [H] | 4.908
- formyl: COc1cccc(C=O)c1 | COc1cc[c]c(C=O)c1 + [H] | 4.961
- bromo: COc1cccc(Br)c1 | COc1cc[c]c(Br)c1 + [H] | 4.988
- trifluoromethyl: COc1cccc(C(F)(F)F)c1 | COc1cc[c]c(C(F)(F)F)c1 + [H] | 4.995
- chloro: COc1cccc(Cl)c1 | COc1cc[c]c(Cl)c1 + [H] | 5.007